Calculated reaction enthalpies from bond strengths (isolated molecules, 298.15 K, bond dissociation enthalpies in kJ/mol, from a machine-learned potential, ±2 kJ/mol)

CP(C)C1COOC1 + ClCl → CP(C)C1(Cl)COOC1 + Cl
Broken: C-H in CP(C)C1COOC1 395, Cl-Cl in ClCl 242
Formed: C-Cl in CP(C)C1(Cl)COOC1 330, H-Cl in Cl 431
ΔH = 637 - 761 = -124 kJ/mol

Clc1ccc(C2COOC2)cc1 + N → Nc1ccc(Cl)cc1 + C1COOC1
Broken: C-C in Clc1ccc(C2COOC2)cc1 432, N-H in N 449
Formed: C-N in Nc1ccc(Cl)cc1 437, C-H in C1COOC1 419
ΔH = 881 - 856 = 25 kJ/mol

FC(F)(F)c1ccc(C2COOC2)cc1 + N → Nc1ccc(C(F)(F)F)cc1 + C1COOC1
Broken: C-C in FC(F)(F)c1ccc(C2COOC2)cc1 431, N-H in N 449
Formed: C-N in Nc1ccc(C(F)(F)F)cc1 442, C-H in C1COOC1 419
ΔH = 880 - 861 = 19 kJ/mol